## Interaction energies (calculated, gas phase, molecules kept rigid in the shapes that they have in contact, zero with the same shapes far apart, ±0.4 kJ/mol)

### CC(C)CBr and O=c1cc[nH]c(=O)[nH]1 (uracil), Br···H

distance (Å)	interaction energy (kJ/mol)
2.10	-16
2.30	-31
2.50	-35
2.70	-33
2.90	-29
3.20	-23
3.50	-17
4.00	-11
4.50	-7
5.50	-3
6.50	-2
8.50	-1

### C1=NCCO1 and Clc1ccccc1 (chlorobenzene), H···Cl

distance (Å)	interaction energy (kJ/mol)
2.51	-10
2.71	-18
2.91	-19
3.11	-18
3.31	-16
3.61	-13
3.91	-10
4.41	-6
4.91	-4
5.91	-2
6.91	-1
8.91	0

### C=C[C@@H](O)[SiH3] and FC(F)F (fluoroform), O···C

distance (Å)	interaction energy (kJ/mol)
2.64	-7
2.84	-16
3.04	-18
3.24	-17
3.44	-15
3.74	-12
4.04	-9
4.54	-5
5.04	-4
6.04	-2
7.04	-1
9.04	0

### C#CCC(C)=O and CF (fluoromethane), C···F

distance (Å)	interaction energy (kJ/mol)
2.51	-8
2.71	-16
2.91	-18
3.11	-17
3.31	-15
3.61	-12
3.91	-9
4.41	-6
4.91	-4
5.91	-2
6.91	-1
8.91	0

### CO/C=N/O and CCO (ethanol), H···O

distance (Å)	interaction energy (kJ/mol)
1.44	-7
1.64	-30
1.84	-34
2.04	-32
2.24	-27
2.54	-20
2.84	-14
3.34	-8
3.84	-5
4.84	-2
5.84	-1
7.84	0

### C=C=CN and CC(=O)O (acetic acid), N···H

distance (Å)	interaction energy (kJ/mol)
1.42	-14
1.62	-39
1.82	-45
2.02	-42
2.22	-36
2.52	-27
2.82	-19
3.32	-11
3.82	-6
4.82	-2
5.82	-1
7.82	0